Calculated reaction enthalpies from bond strengths (isolated molecules, 298.15 K, bond dissociation enthalpies in kcal/mol, ±0.5 kcal/mol)

C=CC(C=O)OC + S → C=CS + COCC=O: ΔH 5.8 kcal/mol
  broken: C-C in C=CC(C=O)OC 84.0, S-H in S 90.9
  formed: C-S in C=CS 86.2, C-H in COCC=O 82.9

N#Cc1ccc(CO)cc1 + O → N#Cc1ccc(COO)cc1 + [H][H]: ΔH 75.2 kcal/mol
  broken: O-H in N#Cc1ccc(CO)cc1 104.9, O-H in O 118.6
  formed: O-O in N#Cc1ccc(COO)cc1 44.2, H-H in [H][H] 104.1